Reaction enthalpies from bond strengths, computed (gas phase, 298.15 K, bond dissociation enthalpies in kJ/mol, ±1.8 kJ/mol):

CC(=O)OC1CN1 + hydrogen ([H][H]) -> methane (C) + O=COC1CN1: ΔH -22 kJ/mol
  broken: C-C in CC(=O)OC1CN1 391, H-H in hydrogen ([H][H]) 435
  formed: C-H in methane (C) 438, C-H in O=COC1CN1 410

CP(C)C1CN1 + ammonia (N) -> NC1CN1 + CPC: ΔH 48 kJ/mol
  broken: C-P in CP(C)C1CN1 332, N-H in ammonia (N) 449
  formed: C-N in NC1CN1 398, P-H in CPC 335